**Conformers, computed (isolated molecules, atoms numbered as in the SMILES, hydrogens last, ±0.1 kcal/mol)**

O=C(CC(F)(F)F)SCOC(F)(F)F

| conformer | shape | ΔE (kcal/mol) |
| --- | --- | --- |
| 1 | O1-C2-C3-C4 -20°; C2-C3-C4-F5 -175°; O1-C2-S8-C9 -6°; C2-S8-C9-O10 -103°; S8-C9-O10-C11 87° | 0.00 |
| 2 | O1-C2-C3-C4 -76°; C2-C3-C4-F5 -178°; O1-C2-S8-C9 -2°; C2-S8-C9-O10 -86°; S8-C9-O10-C11 -179° | 0.31 |
| 3 | O1-C2-C3-C4 20°; C2-C3-C4-F5 175°; O1-C2-S8-C9 5°; C2-S8-C9-O10 86°; S8-C9-O10-C11 -177° | 0.45 |
| 4 | O1-C2-C3-C4 -78°; C2-C3-C4-F5 61°; O1-C2-S8-C9 3°; C2-S8-C9-O10 86°; S8-C9-O10-C11 -171° | 0.54 |
| 5 | O1-C2-C3-C4 -86°; C2-C3-C4-F5 -63°; O1-C2-S8-C9 3°; C2-S8-C9-O10 86°; S8-C9-O10-C11 -176° | 0.56 |

C[C@@]12CCS[C@@H]1O[C@@H]2N

| conformer | shape | ΔE (kcal/mol) |
| --- | --- | --- |
| 1 | O7-C8-N9-H19 -46° | 0.00 |
| 2 | O7-C8-N9-H19 -78° | 3.28 |
| 3 | O7-C8-N9-H19 -43° | 3.62 |